# Computed conformers (gas phase, atoms numbered as in the SMILES, hydrogens last, ±0.1 kcal/mol)

## CO[C@@H]1CC[C@@H](NC(C)=O)[C@H](C=O)C1

conformer: shape | energy above the lowest (kcal/mol)
1: C1-O2-C3-C4 -75°; C5-C6-N7-C8 66°; C6-N7-C8-C9 171°; C6-C11-C12-O13 -7°; O2 on C3 equatorial; N7 on C6 equatorial; C12 on C11 equatorial | 0.00
2: C1-O2-C3-C4 -165°; C5-C6-N7-C8 -148°; C6-N7-C8-C9 -176°; C6-C11-C12-O13 115°; O2 on C3 equatorial; N7 on C6 equatorial; C12 on C11 equatorial | 0.37
3: C1-O2-C3-C4 -70°; C5-C6-N7-C8 -81°; C6-N7-C8-C9 -171°; C6-C11-C12-O13 94°; O2 on C3 equatorial; N7 on C6 equatorial; C12 on C11 equatorial | 0.46
4: C1-O2-C3-C4 -165°; C5-C6-N7-C8 -79°; C6-N7-C8-C9 -175°; C6-C11-C12-O13 96°; O2 on C3 equatorial; N7 on C6 equatorial; C12 on C11 equatorial | 0.61
5: C1-O2-C3-C4 -75°; C5-C6-N7-C8 65°; C6-N7-C8-C9 -176°; C6-C11-C12-O13 -106°; O2 on C3 equatorial; N7 on C6 equatorial; C12 on C11 equatorial | 2.45

## CO[C@@H]1CC[C@@H](NC(C)=O)C[C@@H]1S

1: C1-O2-C3-C4 -171°; C5-C6-N7-C8 -81°; C6-N7-C8-C9 -180°; C11-C12-S13-H30 -157°; O2 on C3 equatorial; N7 on C6 equatorial; S13 on C12 axial | 0.00
2: C1-O2-C3-C4 -170°; C5-C6-N7-C8 64°; C6-N7-C8-C9 177°; C11-C12-S13-H30 -156°; O2 on C3 equatorial; N7 on C6 equatorial; S13 on C12 axial | 0.13
3: C1-O2-C3-C4 -173°; C5-C6-N7-C8 62°; C6-N7-C8-C9 -176°; C11-C12-S13-H30 51°; O2 on C3 equatorial; N7 on C6 equatorial; S13 on C12 axial | 1.18
4: C1-O2-C3-C4 -175°; C5-C6-N7-C8 -81°; C6-N7-C8-C9 180°; C11-C12-S13-H30 -77°; O2 on C3 equatorial; N7 on C6 equatorial; S13 on C12 axial | 1.34
5: C1-O2-C3-C4 -170°; C5-C6-N7-C8 -149°; C6-N7-C8-C9 12°; C11-C12-S13-H30 -155°; O2 on C3 equatorial; N7 on C6 equatorial; S13 on C12 axial | 1.58

## CO[C@@H]1CC[C@H](NC(C)=O)C[C@@H]1S

1: C1-O2-C3-C4 -84°; C5-C6-N7-C8 152°; C6-N7-C8-C9 175°; C11-C12-S13-H30 -68°; O2 on C3 axial; N7 on C6 equatorial; S13 on C12 equatorial | 0.00
2: C1-O2-C3-C4 -171°; C5-C6-N7-C8 85°; C6-N7-C8-C9 -180°; C11-C12-S13-H30 -150°; O2 on C3 equatorial; N7 on C6 axial; S13 on C12 axial | 0.31
3: C1-O2-C3-C4 -74°; C5-C6-N7-C8 80°; C6-N7-C8-C9 -177°; C11-C12-S13-H30 84°; O2 on C3 axial; N7 on C6 equatorial; S13 on C12 equatorial | 1.12
4: C1-O2-C3-C4 -84°; C5-C6-N7-C8 157°; C6-N7-C8-C9 175°; C11-C12-S13-H30 84°; O2 on C3 axial; N7 on C6 equatorial; S13 on C12 equatorial | 1.24
5: C1-O2-C3-C4 -82°; C5-C6-N7-C8 84°; C6-N7-C8-C9 -178°; C11-C12-S13-H30 158°; O2 on C3 axial; N7 on C6 equatorial; S13 on C12 equatorial | 2.19

## CO[C@@H]1CC[C@H](NC(C)=O)C[C@H]1S

1: C1-O2-C3-C4 -69°; C5-C6-N7-C8 82°; C6-N7-C8-C9 180°; C11-C12-S13-H30 57°; O2 on C3 axial; N7 on C6 equatorial; S13 on C12 axial | 0.00
2: C1-O2-C3-C4 -156°; C5-C6-N7-C8 82°; C6-N7-C8-C9 -176°; C11-C12-S13-H30 -68°; O2 on C3 axial; N7 on C6 equatorial; S13 on C12 axial | 0.87
3: C1-O2-C3-C4 -70°; C5-C6-N7-C8 151°; C6-N7-C8-C9 -13°; C11-C12-S13-H30 -169°; O2 on C3 axial; N7 on C6 equatorial; S13 on C12 axial | 2.40
4: C1-O2-C3-C4 -166°; C5-C6-N7-C8 -64°; C6-N7-C8-C9 -178°; C11-C12-S13-H30 66°; O2 on C3 axial; N7 on C6 equatorial; S13 on C12 axial | 2.51
5: C1-O2-C3-C4 -155°; C5-C6-N7-C8 153°; C6-N7-C8-C9 -13°; C11-C12-S13-H30 -172°; O2 on C3 axial; N7 on C6 equatorial; S13 on C12 axial | 2.57

## CO[C@@H]1CC[C@@H](O)[C@H](C)C1

1: C1-O2-C3-C4 -164°; C5-C6-O7-H20 -55°; O2 on C3 equatorial; O7 on C6 equatorial; C9 on C8 equatorial | 0.00
2: C1-O2-C3-C4 -76°; C5-C6-O7-H20 -56°; O2 on C3 equatorial; O7 on C6 equatorial; C9 on C8 equatorial | 0.08
3: C1-O2-C3-C4 -164°; C5-C6-O7-H20 58°; O2 on C3 equatorial; O7 on C6 equatorial; C9 on C8 equatorial | 0.38
4: C1-O2-C3-C4 -169°; C5-C6-O7-H20 -55°; O2 on C3 axial; O7 on C6 axial; C9 on C8 axial | 1.76
5: C1-O2-C3-C4 69°; C5-C6-O7-H20 -56°; O2 on C3 equatorial; O7 on C6 equatorial; C9 on C8 equatorial | 2.18

## CO[C@@H]1CC[C@H](O)[C@@H](C)C1

1: C1-O2-C3-C4 -172°; C5-C6-O7-H20 50°; O2 on C3 axial; O7 on C6 equatorial; C9 on C8 equatorial | 0.00
2: C1-O2-C3-C4 -76°; C5-C6-O7-H20 -59°; O2 on C3 axial; O7 on C6 equatorial; C9 on C8 equatorial | 0.08
3: C1-O2-C3-C4 -73°; C5-C6-O7-H20 -177°; O2 on C3 equatorial; O7 on C6 axial; C9 on C8 axial | 1.84
4: C1-O2-C3-C4 -163°; C5-C6-O7-H20 -59°; O2 on C3 equatorial; O7 on C6 axial; C9 on C8 axial | 2.44
5: C1-O2-C3-C4 56°; C5-C6-O7-H20 179°; O2 on C3 equatorial; O7 on C6 axial; C9 on C8 axial | 3.75